Calculated enthalpies of isomers (isolated molecules, 298.15 K)

**C11H16N2O (±0.2 kcal/mol)**

| isomer | enthalpy above the lowest of these (kcal/mol) |
| --- | --- |
| CN(C)/C=C\[C@H](O)c1ccc(N)cc1 | 3.5 |
| CN(C)/C=C/[C@H](O)c1ccc(N)cc1 | 0.0 |

**C12H19N3O4S2 (±0.9 kcal/mol)**

| isomer | enthalpy above the lowest of these (kcal/mol) |
| --- | --- |
| C[C@H]1CNS[C@H](C(=O)O[C@H]2C[C@@H]2CS(N)(=O)=O)[C@H](C#N)C1 | 24.4 |
| Cc1ncn([C@H](C)C(=O)[C@H]2[C@H](CO)CS[C@@H]2S(C)(=O)=O)n1 | 0.0 |

**C13H16BrN (±0.7 kcal/mol)**

| isomer | enthalpy above the lowest of these (kcal/mol) |
| --- | --- |
| CC(C)[C@H](Br)CCc1ccc(C#N)cc1 | 0.0 |
| CC(C)(C)[C@H](Br)Cc1ccc(C#N)cc1 | 0.3 |
| C=C[C@H](Br)C[C@H](C=C)c1ccc(N)cc1 | 25.9 |
| CC(C)(C)C[C@H](Br)c1ccc(C#N)cc1 | 1.8 |
| CC(C)CC[C@H](Br)c1ccc(C#N)cc1 | 2.7 |
| Br[C@]12CC[C@H]1[C@@H](NCc1ccccc1)C2 | 43.0 |

**C19H31N3O (±0.3 kcal/mol)**

| isomer | enthalpy above the lowest of these (kcal/mol) |
| --- | --- |
| OC[C@]12CCCNCC[C@H]1CN[C@@H](CCCc1ccccn1)C2 | 2.3 |
| OC[C@]12CCCNCC[C@H]1CN[C@H](CCCc1ccccn1)C2 | 0.0 |
| OC[C@]12CCCNCC[C@@H]1CN[C@H](CCCc1ccccn1)C2 | 4.3 |
| OC[C@]12CCCNCC[C@@H]1CN[C@@H](CCCc1ccccn1)C2 | 0.9 |

**C9H8OS (±0.2 kcal/mol)**

| isomer | enthalpy above the lowest of these (kcal/mol) |
| --- | --- |
| C1=C(c2cccs2)[C@H]1[C@@H]1CO1 | 0.6 |
| C1=C(c2cccs2)[C@H]1[C@H]1CO1 | 0.0 |

**C10H15F2NO3 (±0.3 kcal/mol)**

| isomer | enthalpy above the lowest of these (kcal/mol) |
| --- | --- |
| COC(=O)[C@H]1CC[C@H]2O[C@@H](C(F)F)[C@@]2(N)C1 | 0.1 |
| COC(=O)[C@H]1CC[C@H]2O[C@@H](C(F)F)[C@]2(N)C1 | 12.6 |
| COC(=O)[C@H]1CC[C@H]2O[C@H](C(F)F)[C@@]2(N)C1 | 0.0 |
| COC(=O)[C@H]1CC[C@H]2O[C@H](C(F)F)[C@]2(N)C1 | 13.2 |

**C6H12N2O2 (±0.2 kcal/mol)**

| isomer | enthalpy above the lowest of these (kcal/mol) |
| --- | --- |
| CC(=O)N[C@H]1CO[C@@H](N)C1 | 0.0 |
| CC(=O)N[C@H]1CO[C@H](N)C1 | 0.2 |

**C15H20N2O5S (±1 kcal/mol)**

| isomer | enthalpy above the lowest of these (kcal/mol) |
| --- | --- |
| O=C(O[C@]1(O)CCCc2nnoc21)[C@@]12CCCO[C@@H]1CCSC2 | 7.2 |
| CN/C(=C\[C@]1(C(=O)O)C[C@H]2COCC[C@@]2(CO)O1)c1cnsc1 | 0.0 |